**Conformers (calculated, isolated molecules, atoms numbered as in the SMILES, hydrogens last, machine-learned potential, ±0.4 kJ/mol)**

**C[C@H]1C[C@H](c2ccccc2)CO1**

conformer,shape,ΔE (kJ/mol)
1,C3-C4-C5-C6 91°,0.00
2,C3-C4-C5-C6 15°,4.97
3,C3-C4-C5-C6 171°,8.52

**CN(C)N[C@H](C(=O)O)c1ccco1**

conformer,shape,ΔE (kJ/mol)
1,C1-N2-N4-C5 91°; N2-N4-C5-C6 65°; N4-C5-C6-O7 139°; C5-C6-O8-H22 5°; N4-C5-C9-C10 115°,0.00
2,C1-N2-N4-C5 -82°; N2-N4-C5-C6 -72°; N4-C5-C6-O7 -140°; C5-C6-O8-H22 -4°; N4-C5-C9-C10 116°,3.52
3,C1-N2-N4-C5 -145°; N2-N4-C5-C6 67°; N4-C5-C6-O7 139°; C5-C6-O8-H22 0°; N4-C5-C9-C10 -92°,7.88
4,C1-N2-N4-C5 126°; N2-N4-C5-C6 -59°; N4-C5-C6-O7 -32°; C5-C6-O8-H22 177°; N4-C5-C9-C10 -119°,10.88

**CSC[C@H](O)Br**

conformer,shape,ΔE (kJ/mol)
1,C1-S2-C3-C4 89°; S2-C3-C4-O5 44°; C3-C4-O5-H13 -42°,0.00
2,C1-S2-C3-C4 83°; S2-C3-C4-O5 -69°; C3-C4-O5-H13 176°,3.67
3,C1-S2-C3-C4 -105°; S2-C3-C4-O5 48°; C3-C4-O5-H13 -50°,4.85
4,C1-S2-C3-C4 -97°; S2-C3-C4-O5 -168°; C3-C4-O5-H13 179°,10.14
5,C1-S2-C3-C4 -68°; S2-C3-C4-O5 -58°; C3-C4-O5-H13 -45°,10.69